Conformers (computed, gas phase, atoms numbered as in the SMILES, hydrogens last, from a machine-learned potential, ±0.004 eV):

**O=C(O)c1cc([SiH3])n[nH]1**

conformer  shape                                  energy above the lowest (eV)
1          O1-C2-O3-H10 0°; O1-C2-C4-C5 180°      0.000
2          O1-C2-O3-H10 0°; O1-C2-C4-C5 0°        0.042
3          O1-C2-O3-H10 -180°; O1-C2-C4-C5 -180°  0.202

**C#C[C@@H]1NC[C@@H](OC)[C@@H]1N(C[N+](=O)[O-])c1ncns1**

conformer  shape                                                                                                  energy above the lowest (eV)
1          C5-C6-O7-C8 -174°; C6-C9-N10-C11 -41°; C9-N10-C11-N12 101°; N10-C11-N12-O13 178°; C9-N10-C15-N16 180°  0.000
2          C5-C6-O7-C8 -74°; C6-C9-N10-C11 23°; C9-N10-C11-N12 75°; N10-C11-N12-O13 12°; C9-N10-C15-N16 -172°     0.032
3          C5-C6-O7-C8 63°; C6-C9-N10-C11 22°; C9-N10-C11-N12 79°; N10-C11-N12-O13 180°; C9-N10-C15-N16 -171°     0.061
4          C5-C6-O7-C8 63°; C6-C9-N10-C11 23°; C9-N10-C11-N12 79°; N10-C11-N12-O13 179°; C9-N10-C15-N16 10°       0.070
5          C5-C6-O7-C8 -74°; C6-C9-N10-C11 25°; C9-N10-C11-N12 74°; N10-C11-N12-O13 11°; C9-N10-C15-N16 -170°     0.089

**C#C[C@@H]1NC[C@@H](OC)[C@H]1N(C[N+](=O)[O-])c1ncns1**

conformer  shape                                                                                                energy above the lowest (eV)
1          C5-C6-O7-C8 -170°; C6-C9-N10-C11 51°; C9-N10-C11-N12 90°; N10-C11-N12-O13 8°; C9-N10-C15-N16 7°      0.000
2          C5-C6-O7-C8 -88°; C6-C9-N10-C11 50°; C9-N10-C11-N12 -86°; N10-C11-N12-O13 173°; C9-N10-C15-N16 173°  0.025
3          C5-C6-O7-C8 -82°; C6-C9-N10-C11 73°; C9-N10-C11-N12 109°; N10-C11-N12-O13 -17°; C9-N10-C15-N16 176°  0.056
4          C5-C6-O7-C8 -165°; C6-C9-N10-C11 31°; C9-N10-C11-N12 -105°; N10-C11-N12-O13 167°; C9-N10-C15-N16 1°  0.064
5          C5-C6-O7-C8 -83°; C6-C9-N10-C11 128°; C9-N10-C11-N12 88°; N10-C11-N12-O13 0°; C9-N10-C15-N16 -175°   0.190

**C#C[C@@H]1NC[C@H](OC)[C@H]1N(C[N+](=O)[O-])c1ncns1**

conformer  shape                                                                                                 energy above the lowest (eV)
1          C5-C6-O7-C8 85°; C6-C9-N10-C11 -107°; C9-N10-C11-N12 83°; N10-C11-N12-O13 -176°; C9-N10-C15-N16 8°    0.000
2          C5-C6-O7-C8 73°; C6-C9-N10-C11 102°; C9-N10-C11-N12 92°; N10-C11-N12-O13 -11°; C9-N10-C15-N16 -175°   0.023
3          C5-C6-O7-C8 70°; C6-C9-N10-C11 76°; C9-N10-C11-N12 104°; N10-C11-N12-O13 167°; C9-N10-C15-N16 -177°   0.029
4          C5-C6-O7-C8 81°; C6-C9-N10-C11 151°; C9-N10-C11-N12 76°; N10-C11-N12-O13 1°; C9-N10-C15-N16 -172°     0.049
5          C5-C6-O7-C8 173°; C6-C9-N10-C11 -144°; C9-N10-C11-N12 -89°; N10-C11-N12-O13 -9°; C9-N10-C15-N16 176°  0.097

**COC(=O)CC#CC(F)(F)F**

conformer  shape                               energy above the lowest (eV)
1          C1-O2-C3-O4 0°; O2-C3-C5-C6 179°    0.000
2          C1-O2-C3-O4 1°; O2-C3-C5-C6 50°     0.007
3          C1-O2-C3-O4 1°; O2-C3-C5-C6 50°     0.007
4          C1-O2-C3-O4 -177°; O2-C3-C5-C6 73°  0.339

**CC(C)(C)[C@@H]1CCC[C@H](C#N)C1**

conformer  shape                                                       energy above the lowest (eV)
1          C1-C2-C5-C6 63°; C2 on C5 equatorial; C10 on C9 equatorial  0.000
2          C1-C2-C5-C6 174°                                            0.233
3          C1-C2-C5-C6 -67°                                            0.244